Vibrations, calculated (isolated molecules, harmonic)

**Cc1cc(B(O)O)on1, C4H6BNO3**

Harmonic vibrations (cm^-1): 64, 116, 118, 129, 298, 302, 334, 454, 526, 566, 578, 622, 654, 699, 722, 840, 943, 975, 986, 1027, 1045, 1048, 1070, 1112, 1230, 1356, 1403, 1446, 1466, 1492, 1494, 1533, 1643, 3055, 3124, 3155, 3275, 3859, 3863
Zero-point energy: 3.014 eV
Entropy at 298.15 K (vibrations below 60 cm^-1 counted as 60): 384.2 J/(mol K)
Rotational constants (GHz): 4.375, 0.969, 0.797

**CS(=O)(=O)C[C@@H](CN)c1ccc(N)cc1, C10H16N2O2S**

Harmonic vibrations (cm^-1): 30, 43, 58, 87, 144, 154, 172, 193, 206, 237, 260, 271, 283, 307, 321, 373, 394, 412, 419, 466, 496, 541, 556, 621, 639, 659, 720, 740, 765, 785, 830, 838, 849, 875, 894, 942, 954, 974, 979, 984, 993, 1035, 1053, 1093, 1135, 1143, 1155, 1174, 1200, 1211, 1251, 1257, 1304, 1315, 1347, 1352, 1354, 1361, 1371, 1395, 1420, 1448, 1463, 1464, 1473, 1506, 1557, 1631, 1656, 1664, 1674, 3024, 3058, 3060, 3064, 3092, 3128, 3164, 3168, 3169, 3176, 3180, 3202, 3506, 3565, 3596, 3667
Zero-point energy: 7.051 eV
Entropy at 298.15 K (vibrations below 60 cm^-1 counted as 60): 519.8 J/(mol K)
Rotational constants (GHz): 1.250, 0.252, 0.240

**CSCC(=O)NCc1ccccc1, C10H13NOS**

Harmonic vibrations (cm^-1): 16, 27, 56, 79, 98, 151, 181, 192, 240, 285, 319, 364, 411, 432, 492, 541, 609, 628, 643, 658, 715, 727, 772, 795, 830, 860, 866, 893, 940, 983, 994, 1010, 1015, 1018, 1023, 1050, 1092, 1107, 1173, 1188, 1200, 1237, 1248, 1267, 1288, 1338, 1363, 1368, 1386, 1445, 1477, 1484, 1490, 1491, 1532, 1560, 1633, 1653, 1738, 3039, 3068, 3072, 3126, 3131, 3133, 3149, 3167, 3181, 3189, 3197, 3207, 3570
Zero-point energy: 5.821 eV
Entropy at 298.15 K (vibrations below 60 cm^-1 counted as 60): 480.4 J/(mol K)
Rotational constants (GHz): 1.117, 0.437, 0.389

**C[Si](C)(C)CC(=O)OC(=O)CC#N, C8H13NO3Si**

Harmonic vibrations (cm^-1): 31, 59, 68, 72, 90, 102, 140, 154, 159, 162, 168, 183, 216, 220, 242, 261, 352, 355, 410, 486, 518, 545, 640, 671, 685, 688, 700, 714, 731, 733, 794, 807, 839, 872, 879, 892, 941, 970, 997, 1101, 1160, 1171, 1241, 1275, 1293, 1297, 1303, 1330, 1444, 1453, 1454, 1459, 1460, 1470, 1472, 1476, 1811, 1842, 2307, 3028, 3031, 3032, 3069, 3092, 3110, 3111, 3113, 3114, 3126, 3129, 3137, 3150
Zero-point energy: 5.431 eV
Entropy at 298.15 K (vibrations below 60 cm^-1 counted as 60): 543.2 J/(mol K)
Rotational constants (GHz): 1.139, 0.461, 0.419

**COCC[C@@H](C)C(N)=O, C6H13NO2**

Harmonic vibrations (cm^-1): 52, 68, 105, 135, 182, 224, 246, 271, 285, 297, 348, 430, 464, 556, 608, 613, 750, 768, 852, 895, 967, 1028, 1055, 1093, 1126, 1147, 1154, 1171, 1188, 1222, 1254, 1286, 1304, 1338, 1381, 1413, 1424, 1440, 1481, 1482, 1499, 1500, 1512, 1515, 1532, 1631, 1767, 2987, 2996, 3024, 3043, 3045, 3054, 3068, 3095, 3120, 3134, 3138, 3573, 3709
Zero-point energy: 5.272 eV
Entropy at 298.15 K (vibrations below 60 cm^-1 counted as 60): 423.3 J/(mol K)
Rotational constants (GHz): 2.462, 1.072, 0.881

**C=CN[C@@H](C=C)P(C)C, C7H14NP**

Harmonic vibrations (cm^-1): 57, 71, 92, 142, 175, 176, 195, 234, 248, 274, 301, 317, 324, 442, 543, 582, 650, 693, 701, 731, 805, 814, 831, 874, 922, 935, 942, 967, 988, 1010, 1019, 1034, 1116, 1180, 1248, 1314, 1321, 1329, 1340, 1346, 1446, 1459, 1467, 1469, 1476, 1484, 1516, 1683, 1694, 3010, 3025, 3027, 3112, 3114, 3133, 3134, 3149, 3161, 3169, 3179, 3244, 3266, 3609
Zero-point energy: 5.350 eV
Entropy at 298.15 K (vibrations below 60 cm^-1 counted as 60): 446.8 J/(mol K)
Rotational constants (GHz): 1.965, 0.960, 0.747